## Proton affinities (computed, isolated molecules, 298.15 K, machine-learned potential, ±0.5 kcal/mol)

### CSCc1ccc(C(F)(F)F)cc1

ion formed,atom,proton affinity (kcal/mol)
C[SH+]Cc1ccc(C(F)(F)F)cc1,S,198.7

### CSCc1ccc(C)cc1

ion formed,atom,proton affinity (kcal/mol)
C[SH+]Cc1ccc(C)cc1,S,206.1

### CSCc1ccc(F)cc1

ion formed,atom,proton affinity (kcal/mol)
C[SH+]Cc1ccc(F)cc1,S,201.9

### CSCc1ccco1

ion formed,atom,proton affinity (kcal/mol)
C[SH+]Cc1ccco1,S,203.3

### CSCc1cccs1

ion formed,atom,proton affinity (kcal/mol)
C[SH+]Cc1cccs1,S,202.9

### CSCc1ccncc1

ion formed,atom,proton affinity (kcal/mol)
CSCc1cc[nH+]cc1,N,225.8
C[SH+]Cc1ccncc1,S,198.2